# Calculated bond dissociation enthalpy by substituent (gas phase, 298.15 K, ±0.5 kcal/mol)

substituent	molecule	product	bond dissociation enthalpy (kcal/mol)
dimethylamino	CSc1nc(N(C)C)co1	CSc1nc(N(C)C)[c]o1 + [H]	111.2
methoxy	COc1coc(SC)n1	COc1[c]oc(SC)n1 + [H]	118.2
hydroxy	CSc1nc(O)co1	CSc1nc(O)[c]o1 + [H]	119.1
phenyl	CSc1nc(-c2ccccc2)co1	CSc1nc(-c2ccccc2)[c]o1 + [H]	121.2
mercapto	CSc1nc(S)co1	CSc1nc(S)[c]o1 + [H]	121.3
tert-butyl	CSc1nc(C(C)(C)C)co1	CSc1nc(C(C)(C)C)[c]o1 + [H]	121.4
ethyl	CCc1coc(SC)n1	CCc1[c]oc(SC)n1 + [H]	121.5
vinyl	C=Cc1coc(SC)n1	C=Cc1[c]oc(SC)n1 + [H]	121.6
isopropyl	CSc1nc(C(C)C)co1	CSc1nc(C(C)C)[c]o1 + [H]	121.7
aminomethyl	CSc1nc(CN)co1	CSc1nc(CN)[c]o1 + [H]	121.7
benzyl	CSc1nc(Cc2ccccc2)co1	CSc1nc(Cc2ccccc2)[c]o1 + [H]	121.7
acetamido	CSc1nc(NC(C)=O)co1	CSc1nc(NC(C)=O)[c]o1 + [H]	121.8
cyclopropyl	CSc1nc(C2CC2)co1	CSc1nc(C2CC2)[c]o1 + [H]	121.9
acetyl	CSc1nc(C(C)=O)co1	CSc1nc(C(C)=O)[c]o1 + [H]	122.6
trifluoromethyl	CSc1nc(C(F)(F)F)co1	CSc1nc(C(F)(F)F)[c]o1 + [H]	123.1
carbamoyl	CSc1nc(C(N)=O)co1	CSc1nc(C(N)=O)[c]o1 + [H]	123.2
bromo	CSc1nc(Br)co1	CSc1nc(Br)[c]o1 + [H]	123.3
chloro	CSc1nc(Cl)co1	CSc1nc(Cl)[c]o1 + [H]	123.4
methylsulfonyl	CSc1nc(S(C)(=O)=O)co1	CSc1nc(S(C)(=O)=O)[c]o1 + [H]	123.9
nitro	CSc1nc([N+](=O)[O-])co1	CSc1nc([N+](=O)[O-])[c]o1 + [H]	124.0